Computed bond dissociation enthalpy by substituent (gas phase, 298.15 K, machine-learned potential, ±0.5 kcal/mol):

| substituent | molecule | product | bond dissociation enthalpy (kcal/mol) |
| --- | --- | --- | --- |
| carbamoyl | CC(C)(CCO)C(N)=O | [CH2]C(C)(CCO)C(N)=O + [H] | 101.1 |
| methylsulfonyl | CC(C)(CCO)S(C)(=O)=O | [CH2]C(C)(CCO)S(C)(=O)=O + [H] | 101.3 |
| vinyl | C=CC(C)(C)CCO | [CH2]C(C)(C=C)CCO + [H] | 102.4 |
| hydroxy | CC(C)(O)CCO | [CH2]C(C)(O)CCO + [H] | 102.6 |
| nitro | CC(C)(CCO)[N+](=O)[O-] | [CH2]C(C)(CCO)[N+](=O)[O-] + [H] | 103.0 |

| substituent | molecule | product | bond dissociation enthalpy (kcal/mol) |
| --- | --- | --- | --- |
| 4-methoxyphenyl | COc1ccc(-c2cc(OC(F)(F)F)[nH]n2)cc1 | COc1ccc(-c2[c]c(OC(F)(F)F)[nH]n2)cc1 + [H] | 121.3 |
| H | FC(F)(F)Oc1ccn[nH]1 | FC(F)(F)Oc1[c]cn[nH]1 + [H] | 122.0 |
| acetamido | CC(=O)Nc1cc(OC(F)(F)F)[nH]n1 | CC(=O)Nc1[c]c(OC(F)(F)F)[nH]n1 + [H] | 122.9 |
| bromo | FC(F)(F)Oc1cc(Br)n[nH]1 | FC(F)(F)Oc1[c]c(Br)n[nH]1 + [H] | 123.3 |
| fluoro | Fc1cc(OC(F)(F)F)[nH]n1 | Fc1[c]c(OC(F)(F)F)[nH]n1 + [H] | 123.6 |